Interaction energies of C=CC/N=N/C and N, N···H, calculated (isolated molecules, molecules kept rigid in the shapes that they have in contact, zero with the same shapes far apart, ±0.1 kcal/mol):

distance (Å)	energy (kcal/mol)
1.96	-2.3
2.16	-3.8
2.36	-4.1
2.56	-3.9
2.76	-3.5
3.06	-2.8
3.36	-2.2
3.86	-1.3
4.36	-0.8
5.36	-0.3
6.36	-0.1
8.36	0.0